Reaction thermochemistry (calculated, gas phase, 298.15 K, from a machine-learned potential, ±0.8 kcal/mol)

reaction	type	reaction enthalpy (kcal/mol)	Gibbs energy of reaction (kcal/mol)
C#CCC(=O)N(C)Cc1ccccc1 + water, O = carboxymethylacetylene, C#CCC(=O)O + CNCc1ccccc1	hydrolysis of the C(=O)-N bond	8.0	5.8
C#CCC(=O)N(C)Cc1ccccc1 + chlorine, ClCl = C#CCC(=O)N(C)Cc1ccc(Cl)cc1 + hydrogen chloride, Cl	chlorination of the aromatic ring	-29.4	-28.8
COP(=O)(OC)OCC(=O)OCSC + chlorine, ClCl = COP(=O)(OC)OCC(=O)OC(Cl)SC + hydrogen chloride, Cl	chlorination of a saturated carbon	-27.4	-26.5
COP(=O)(OC)OCC(=O)OCSC + water, O = methanol, CO + COP(=O)(O)OCC(=O)OCSC	hydrolysis of the phosphate	0.6	0.7
C=CCC(O)CC(F)(F)F + hydrogen, [H][H] = CCCC(O)CC(F)(F)F	hydrogenation of the C=C bond	-30.1	-21.7
C=CCC(O)CC(F)(F)F + chlorine, ClCl = C=CC(Cl)C(O)CC(F)(F)F + hydrogen chloride, Cl	chlorination of a saturated carbon	-29.1	-28.3
FC(F)(F)OC1CCCCO1 + chlorine, ClCl = FC(F)(F)OC1(Cl)CCCCO1 + hydrogen chloride, Cl	chlorination of a saturated carbon	-28.1	-27.1
FC(F)(F)OC1CCCCO1 + chlorine, ClCl = FC(F)(F)OC1CCCC(Cl)O1 + hydrogen chloride, Cl	chlorination of a saturated carbon	-31.2	-30.7
O=C(O)C1CC(Cl)CCC1=O + water, O = O=C(O)C1CC(Cl)CCC1(O)O	hydration of the carbonyl group	-11.1	0.7
O=C(O)C1CC(Cl)CCC1=O + methylamine, CN = CN=C1CCC(Cl)CC1C(=O)O + water, O	imine formation with methylamine	-3.4	-2.2
CS(=O)(=O)CNC(=O)CS(C)(=O)=O + methane, C = CCS(C)(=O)=O + CS(=O)(=O)CNC=O	exchange of groups with methane	9.4	5.5
CS(=O)(=O)CNC(=O)CS(C)(=O)=O + water, O = CS(=O)(=O)CC(=O)O + CS(=O)(=O)CN	hydrolysis of the C(=O)-N bond	9.9	6.7
CS(=O)(=O)[SiH2]OCc1ccc(N)cc1 + chlorine, ClCl = Nc1ccc(CO[SiH2]S(=O)(=O)CCl)cc1 + hydrogen chloride, Cl	chlorination of a saturated carbon	-24.4	-23.2
CS(=O)(=O)[SiH2]OCc1ccc(N)cc1 + nitric acid, O[N+](=O)[O-] = CS(=O)(=O)[SiH2]OCc1ccc(N)cc1[N+](=O)[O-] + water, O	nitration of the aromatic ring with nitric acid	-27.6	-25.7